**Conformers, calculated (gas phase, atoms numbered as in the SMILES, hydrogens last, ±0.1 kcal/mol)**

CCC[C@@H](COC)C(=O)O:

conformer  shape                                                                                        energy above the lowest (kcal/mol)
1          C1-C2-C3-C4 -177°; C2-C3-C4-C5 179°; C3-C4-C5-O6 -177°; C4-C5-O6-C7 -175°; C3-C4-C8-O9 -65°  0.00
2          C1-C2-C3-C4 -178°; C2-C3-C4-C5 176°; C3-C4-C5-O6 -65°; C4-C5-O6-C7 179°; C3-C4-C8-O9 -68°    0.65
3          C1-C2-C3-C4 -177°; C2-C3-C4-C5 -58°; C3-C4-C5-O6 -166°; C4-C5-O6-C7 -171°; C3-C4-C8-O9 -95°  0.78
4          C1-C2-C3-C4 178°; C2-C3-C4-C5 173°; C3-C4-C5-O6 -61°; C4-C5-O6-C7 -76°; C3-C4-C8-O9 -32°     1.36
5          C1-C2-C3-C4 177°; C2-C3-C4-C5 70°; C3-C4-C5-O6 179°; C4-C5-O6-C7 -175°; C3-C4-C8-O9 101°     1.46

CN(C)[C@@H](CC=O)C(=O)O:

conformer  shape                                                                                                                        energy above the lowest (kcal/mol)
1          C1-N2-C4-C5 -48°; N2-C4-C5-C6 -164°; C4-C5-C6-O7 52°; N2-C4-C8-O9 -153°; C4-C8-O10-H21 -7°; hydrogen bond O10-H···N2 1.97 Å  0.00
2          C1-N2-C4-C5 163°; N2-C4-C5-C6 -168°; C4-C5-C6-O7 -1°; N2-C4-C8-O9 -93°; C4-C8-O10-H21 -178°                                  0.95
3          C1-N2-C4-C5 -50°; N2-C4-C5-C6 73°; C4-C5-C6-O7 -133°; N2-C4-C8-O9 -159°; C4-C8-O10-H21 -5°; hydrogen bond O10-H···N2 1.93 Å  1.75
4          C1-N2-C4-C5 -72°; N2-C4-C5-C6 -170°; C4-C5-C6-O7 0°; N2-C4-C8-O9 75°; C4-C8-O10-H21 178°                                     1.97
5          C1-N2-C4-C5 -50°; N2-C4-C5-C6 -171°; C4-C5-C6-O7 1°; N2-C4-C8-O9 -96°; C4-C8-O10-H21 -178°                                   2.42